# Conformers (calculated, gas phase, atoms numbered as in the SMILES, hydrogens last, machine-learned potential, ±0.1 kcal/mol)

## C#CC[C@@H](C)[C@@]1(C(C)C)Nc2nnc(C)nc2[C@H]1C=C

conformer: shape, relative energy (kcal/mol)
1: C2-C3-C4-C5 67°; C3-C4-C6-C7 -172°; C4-C6-C7-C8 176°; C17-C18-C19-C20 -3°, 0.00
2: C2-C3-C4-C5 -48°; C3-C4-C6-C7 -172°; C4-C6-C7-C8 177°; C17-C18-C19-C20 -121°, 0.31
3: C2-C3-C4-C5 -49°; C3-C4-C6-C7 -173°; C4-C6-C7-C8 176°; C17-C18-C19-C20 -5°, 0.49
4: C2-C3-C4-C5 69°; C3-C4-C6-C7 53°; C4-C6-C7-C8 168°; C17-C18-C19-C20 -134°, 1.54
5: C2-C3-C4-C5 -50°; C3-C4-C6-C7 -175°; C4-C6-C7-C8 -51°; C17-C18-C19-C20 -119°, 2.99

## C#CC[C@@H](C)[C@]1(C(C)C)Nc2nnc(C)nc2[C@@H]1C=C

1: C2-C3-C4-C5 -67°; C3-C4-C6-C7 43°; C4-C6-C7-C8 59°; C17-C18-C19-C20 121°, 0.00
2: C2-C3-C4-C5 -67°; C3-C4-C6-C7 44°; C4-C6-C7-C8 59°; C17-C18-C19-C20 3°, 0.54
3: C2-C3-C4-C5 59°; C3-C4-C6-C7 49°; C4-C6-C7-C8 53°; C17-C18-C19-C20 119°, 2.08
4: C2-C3-C4-C5 58°; C3-C4-C6-C7 49°; C4-C6-C7-C8 -180°; C17-C18-C19-C20 7°, 2.77

## C#CC[C@@H](C)[C@]1(C(C)C)Nc2nnc(C)nc2[C@H]1C=C

1: C2-C3-C4-C5 71°; C3-C4-C6-C7 178°; C4-C6-C7-C8 -49°; C17-C18-C19-C20 -119°, 0.00
2: C2-C3-C4-C5 -45°; C3-C4-C6-C7 177°; C4-C6-C7-C8 -50°; C17-C18-C19-C20 -7°, 1.13
3: C2-C3-C4-C5 -66°; C3-C4-C6-C7 53°; C4-C6-C7-C8 47°; C17-C18-C19-C20 -123°, 1.75
4: C2-C3-C4-C5 152°; C3-C4-C6-C7 170°; C4-C6-C7-C8 -46°; C17-C18-C19-C20 -119°, 2.26
5: C2-C3-C4-C5 64°; C3-C4-C6-C7 64°; C4-C6-C7-C8 34°; C17-C18-C19-C20 -128°, 3.63

## COC(Cc1ccccc1)(Cc1cccs1)OC

1: C1-O2-C3-C4 53°; O2-C3-C4-C5 167°; C3-C4-C5-C6 -113°; O2-C3-C11-C12 -69°; C3-C11-C12-C13 -130°, 0.00
2: C1-O2-C3-C4 178°; O2-C3-C4-C5 172°; C3-C4-C5-C6 62°; O2-C3-C11-C12 -63°; C3-C11-C12-C13 -128°, 0.12
3: C1-O2-C3-C4 -57°; O2-C3-C4-C5 -68°; C3-C4-C5-C6 -124°; O2-C3-C11-C12 54°; C3-C11-C12-C13 117°, 2.74
4: C1-O2-C3-C4 180°; O2-C3-C4-C5 62°; C3-C4-C5-C6 110°; O2-C3-C11-C12 64°; C3-C11-C12-C13 121°, 2.79
5: C1-O2-C3-C4 176°; O2-C3-C4-C5 72°; C3-C4-C5-C6 -73°; O2-C3-C11-C12 71°; C3-C11-C12-C13 57°, 3.19

## C=CC[C@H]1CC[C@@H](Oc2ccccc2)CC1

1: C1-C2-C3-C4 120°; C2-C3-C4-C5 172°; C6-C7-O8-C9 -164°; C7-O8-C9-C10 -175°; C3 on C4 equatorial; O8 on C7 axial, 0.00
2: C1-C2-C3-C4 -121°; C2-C3-C4-C5 64°; C6-C7-O8-C9 -167°; C7-O8-C9-C10 10°; C3 on C4 equatorial; O8 on C7 axial, 0.02
3: C1-C2-C3-C4 110°; C2-C3-C4-C5 62°; C6-C7-O8-C9 -164°; C7-O8-C9-C10 6°; C3 on C4 equatorial; O8 on C7 axial, 0.47
4: C1-C2-C3-C4 10°; C2-C3-C4-C5 71°; C6-C7-O8-C9 -162°; C7-O8-C9-C10 -178°; C3 on C4 equatorial; O8 on C7 axial, 1.23

## C[Si](C)(C)[C@@H]1C[C@H]1CCN1CC[C@@H]2CCCC[C@H]2CC1

1: C1-Si2-C5-C6 158°; C6-C7-C8-C9 147°; C7-C8-C9-N10 53°; C8-C9-N10-C11 -166°; C12 on C13 equatorial; C19 on C18 equatorial, 0.00
2: C1-Si2-C5-C6 31°; C6-C7-C8-C9 151°; C7-C8-C9-N10 -174°; C8-C9-N10-C11 -74°; C12 on C13 equatorial; C19 on C18 equatorial, 1.37
3: C1-Si2-C5-C6 42°; C6-C7-C8-C9 -84°; C7-C8-C9-N10 173°; C8-C9-N10-C11 -166°; C12 on C13 equatorial; C19 on C18 equatorial, 1.92
4: C1-Si2-C5-C6 69°; C6-C7-C8-C9 179°; C7-C8-C9-N10 -64°; C8-C9-N10-C11 77°; C12 on C13 equatorial; C19 on C18 equatorial, 3.04
5: C1-Si2-C5-C6 -85°; C6-C7-C8-C9 51°; C7-C8-C9-N10 77°; C8-C9-N10-C11 -154°; C12 on C13 equatorial; C19 on C18 equatorial, 3.40